Reaction enthalpies from bond strengths, calculated (gas phase, 298.15 K, bond dissociation enthalpies in kcal/mol, ±0.5 kcal/mol)

N#CCC(=O)CCC(=O)CCl + hydrogen fluoride (F) -> N#CCC(=O)CF + CC(=O)CCl
Broken: C-C in N#CCC(=O)CCC(=O)CCl 79.8, F-H in hydrogen fluoride (F) 136.3
Formed: C-F in N#CCC(=O)CF 102.2, C-H in CC(=O)CCl 95.9
ΔH = 216.1 - 198.1 = 18.0 kcal/mol

N#CCC(=O)CCC(=O)CN + bromine (BrBr) -> N#CCC(=O)CCBr + NCC(=O)Br
Broken: C-C in N#CCC(=O)CCC(=O)CN 86.0, Br-Br in bromine (BrBr) 46.0
Formed: C-Br in N#CCC(=O)CCBr 70.0, C-Br in NCC(=O)Br 69.7
ΔH = 132.0 - 139.7 = -7.7 kcal/mol

NC(=O)C(=O)CCC=O + hydrogen ([H][H]) -> CC(=O)C(N)=O + acetaldehyde (CC=O)
Broken: C-C in NC(=O)C(=O)CCC=O 76.8, H-H in hydrogen ([H][H]) 104.1
Formed: C-H in CC(=O)C(N)=O 94.9, C-H in acetaldehyde (CC=O) 95.3
ΔH = 180.9 - 190.2 = -9.3 kcal/mol

NC(=O)CCC(=O)C(N)=O + hydrogen sulfide (S) -> NC(=O)C(=O)S + CCC(N)=O
Broken: C-C in NC(=O)CCC(=O)C(N)=O 90.5, S-H in hydrogen sulfide (S) 90.9
Formed: C-S in NC(=O)C(=O)S 79.8, C-H in CCC(N)=O 101.6
ΔH = 181.4 - 181.4 = 0.0 kcal/mol